**Computed effects of one substituent (isolated molecules, 298.15 K, from a machine-learned potential, ±2 kJ/mol)**

**Bond dissociation enthalpy**

substituent: molecule, product, bond dissociation enthalpy (kJ/mol)
cyclopropyl: O=C(NCCO)NCC1CC1, O=C(N[CH]CO)NCC1CC1 + [H], 388
acetyl: CC(=O)CNC(=O)NCCO, CC(=O)CNC(=O)N[CH]CO + [H], 389
carbamoyl: NC(=O)CNC(=O)NCCO, NC(=O)CNC(=O)N[CH]CO + [H], 392
hydroxy: O=C(NCO)NCCO, O=C(N[CH]CO)NCO + [H], 392
trifluoromethyl: O=C(NCCO)NCC(F)(F)F, O=C(N[CH]CO)NCC(F)(F)F + [H], 393
methoxycarbonyl: COC(=O)CNC(=O)NCCO, COC(=O)CNC(=O)N[CH]CO + [H], 393
methyl: CCNC(=O)NCCO, CCNC(=O)N[CH]CO + [H], 394
nitro: O=C(NCCO)NC[N+](=O)[O-], O=C(N[CH]CO)NC[N+](=O)[O-] + [H], 405

**Hydrolysis of the C(=O)-O bond with O**

substituent: molecule, product, reaction enthalpy (kJ/mol)
methylsulfonyl: CN(C)c1cccc(C(=O)OCS(C)(=O)=O)c1, CN(C)c1cccc(C(=O)O)c1 + CS(=O)(=O)CO, 1
chloro: CN(C)c1cccc(C(=O)OCCl)c1, CN(C)c1cccc(C(=O)O)c1 + OCCl, 4
trifluoromethyl: CN(C)c1cccc(C(=O)OCC(F)(F)F)c1, CN(C)c1cccc(C(=O)O)c1 + OCC(F)(F)F, 9
cyano: CN(C)c1cccc(C(=O)OCC#N)c1, CN(C)c1cccc(C(=O)O)c1 + N#CCO, 12
mercapto: CN(C)c1cccc(C(=O)OCS)c1, CN(C)c1cccc(C(=O)O)c1 + OCS, 14
hydroxy: CN(C)c1cccc(C(=O)OCO)c1, CN(C)c1cccc(C(=O)O)c1 + OCO, 15
hydroxymethyl: CN(C)c1cccc(C(=O)OCCO)c1, CN(C)c1cccc(C(=O)O)c1 + OCCO, 17
H: COC(=O)c1cccc(N(C)C)c1, CN(C)c1cccc(C(=O)O)c1 + CO, 20

**Proton affinity**

substituent: molecule, product, proton affinity (kJ/mol)
nitro: O=[N+]([O-])c1cc(C(F)(F)F)n[nH]1, O=[N+]([O-])c1cc(C(F)(F)F)[nH+][nH]1, 785
formyl: O=Cc1cc(C(F)(F)F)n[nH]1, O=Cc1cc(C(F)(F)F)[nH+][nH]1, 818
methylsulfonyl: CS(=O)(=O)c1cc(C(F)(F)F)n[nH]1, CS(=O)(=O)c1cc(C(F)(F)F)[nH+][nH]1, 819
H: FC(F)(F)c1cc[nH]n1, FC(F)(F)c1cc[nH][nH+]1, 846
hydroxy: Oc1cc(C(F)(F)F)n[nH]1, Oc1cc(C(F)(F)F)[nH+][nH]1, 864
methoxy: COc1cc(C(F)(F)F)n[nH]1, COc1cc(C(F)(F)F)[nH+][nH]1, 877
aminomethyl: NCc1cc(C(F)(F)F)n[nH]1, NCc1cc(C(F)(F)F)[nH+][nH]1, 889
benzyl: FC(F)(F)c1cc(Cc2ccccc2)[nH]n1, FC(F)(F)c1cc(Cc2ccccc2)[nH][nH+]1, 890